Reaction enthalpies from bond strengths, computed (isolated molecules, 298.15 K, bond dissociation enthalpies in kcal/mol, ±0.6 kcal/mol)

O=[N+]([O-])OCCOc1ccccc1 + water (O) → O=[N+]([O-])OCO + anisole (COc1ccccc1)
Broken: C-C in O=[N+]([O-])OCCOc1ccccc1 87.0, O-H in water (O) 118.6
Formed: C-O in O=[N+]([O-])OCO 100.4, C-H in anisole (COc1ccccc1) 97.5
ΔH = 205.6 - 197.9 = 7.7 kcal/mol

CC(=O)OC1CCN(C2CC2)C(=O)C1 + chlorine (ClCl) → CC(=O)OC1CCN(Cl)C(=O)C1 + chlorocyclopropane (ClC1CC1)
Broken: N-C in CC(=O)OC1CCN(C2CC2)C(=O)C1 101.3, Cl-Cl in chlorine (ClCl) 57.8
Formed: N-Cl in CC(=O)OC1CCN(Cl)C(=O)C1 63.4, C-Cl in chlorocyclopropane (ClC1CC1) 91.7
ΔH = 159.1 - 155.1 = 4.0 kcal/mol

COCC1NC(=O)C1c1ccc(C(F)(F)F)cc1 + methane (C) → dimethyl ether (COC) + CC1NC(=O)C1c1ccc(C(F)(F)F)cc1
Broken: O-C in COCC1NC(=O)C1c1ccc(C(F)(F)F)cc1 85.9, C-H in methane (C) 104.7
Formed: O-C in dimethyl ether (COC) 83.5, C-H in CC1NC(=O)C1c1ccc(C(F)(F)F)cc1 101.3
ΔH = 190.6 - 184.8 = 5.8 kcal/mol